Distorted molecules: calculated positions (Å), displacements from the relaxed shape (Å), forces (eV/Å, ±0.009) and work on the way back, half of force times distance (eV); atoms in the order of the SMILES, hydrogens last

C=C(C)[C@H]1CC[C@@H]1S(C)(=O)=O

C1: at (1.220, -1.277, -2.536); moved by (-0.054, -0.037, -0.018); force (0.150, 1.487, 4.673); work (0.074)
C2: at (1.204, -1.003, -1.123); moved by (-0.014, 0.030, 0.077); force (-0.003, -1.530, -5.433); work (0.232)
C3: at (1.668, -2.083, -0.195); moved by (-0.004, -0.019, 0.016); force (-1.040, 0.933, -1.293); work (0.017)
C4: at (0.691, 0.294, -0.623); moved by (-0.034, 0.038, -0.003); force (2.974, 0.479, 1.762); work (0.044)
C5: at (0.098, 1.439, -1.483); moved by (-0.006, 0.091, 0.034); force (-2.510, -5.611, -1.800); work (0.278)
C6: at (-0.939, 1.597, -0.419); moved by (-0.012, -0.042, -0.012); force (2.022, 2.924, 2.511); work (0.089)
C7: at (-0.559, 0.263, 0.218); moved by (0.050, 0.013, 0.031); force (-3.663, -1.283, -0.847); work (0.113)
S8: at (-0.490, 0.164, 1.992); moved by (-0.022, -0.005, 0.041); force (2.341, -0.590, -0.448); work (0.033)
C9: at (-2.067, 0.632, 2.514); moved by (0.013, -0.009, 0.013); force (-1.280, 1.002, -0.471); work (0.016)
O10: at (-0.236, -1.210, 2.404); moved by (0.010, -0.018, 0.055); force (-0.467, 1.258, -0.331); work (0.023)
O11: at (0.463, 1.196, 2.343); moved by (0.009, 0.006, -0.023); force (-0.524, -0.377, 0.428); work (0.008)
H12: at (0.976, -0.510, -3.215); moved by (0.012, -0.020, 0.017); force (-0.434, 0.764, -0.663); work (0.016)
H13: at (1.655, -2.140, -2.957); moved by (0.004, 0.033, -0.043); force (0.260, -0.995, -0.029); work (0.015)
H14: at (2.015, -2.939, -0.719); moved by (-0.004, 0.025, -0.003); force (0.074, -0.680, -0.510); work (0.008)
H15: at (0.898, -2.318, 0.481); moved by (0.028, 0.012, 0.002); force (-0.960, -0.563, 0.982); work (0.016)
H16: at (2.450, -1.695, 0.348); moved by (-0.035, -0.023, -0.054); force (1.920, 0.752, 1.542); work (0.084)
H17: at (1.504, 0.733, 0.094); moved by (0.009, 0.036, 0.075); force (-1.137, -0.520, -1.184); work (0.059)
H18: at (0.660, 2.167, -1.880); moved by (-0.091, 0.004, -0.052); force (2.130, 2.831, -0.735); work (0.072)
H19: at (-0.378, 0.901, -2.434); moved by (0.001, -0.013, -0.044); force (0.690, 1.071, 1.858); work (0.047)
H20: at (-0.568, 2.407, 0.300); moved by (0.013, -0.016, 0.037); force (-0.495, -0.821, -0.807); work (0.012)
H21: at (-1.886, 1.895, -0.723); moved by (0.070, 0.071, -0.021); force (-1.971, -0.111, -0.303); work (0.070)
H22: at (-1.357, -0.485, -0.123); moved by (-0.068, 0.052, 0.013); force (1.372, 0.436, 0.418); work (0.033)
H23: at (-2.793, -0.113, 2.191); moved by (0.011, -0.025, 0.044); force (0.088, 0.027, -0.073); work (0.001)
H24: at (-2.057, 0.648, 3.596); moved by (-0.021, 0.016, 0.009); force (0.111, 0.157, 0.185); work (-0.001)
H25: at (-2.326, 1.641, 2.083); moved by (-0.018, 0.001, -0.056); force (0.350, -1.041, 0.567); work (0.020)

Sum of the work: 1.379 eV. Energy above the relaxed shape: 1.418 eV

CC(=O)C/C=N\C(=O)Cc1ccc(F)cc1

C1: at (1.208, -0.783, -2.461); moved by (0.045, -0.028, 0.075); force (-6.493, 5.706, 0.224); work (0.218)
C2: at (1.528, 0.486, -1.528); moved by (-0.045, 0.172, 0.034); force (8.344, -10.543, 0.693); work (1.083)
O3: at (2.735, 0.282, -0.905); moved by (0.085, -0.035, 0.105); force (-5.975, 2.525, -2.671); work (0.438)
C4: at (0.570, 1.412, -1.282); moved by (0.026, 0.008, 0.023); force (-6.969, 1.037, -3.000); work (0.121)
C5: at (0.992, 2.174, -0.242); moved by (0.028, -0.151, -0.042); force (-3.400, 7.096, 8.663); work (0.765)
N6: at (0.161, 2.709, 0.792); moved by (-0.106, 0.034, -0.010); force (14.341, -0.233, -3.455); work (0.747)
C7: at (-0.986, 2.325, 0.976); moved by (0.066, 0.087, 0.003); force (1.322, -8.501, 9.169); work (0.312)
O8: at (-1.719, 2.709, 0.263); moved by (0.260, 0.026, -0.073); force (-13.140, 4.798, -9.114); work (1.313)
C9: at (-1.221, 1.204, 2.104); moved by (-0.004, 0.005, 0.038); force (4.645, 0.507, -4.465); work (0.093)
C10: at (-0.832, -0.126, 1.560); moved by (0.034, 0.032, 0.051); force (-0.691, -0.836, -0.208); work (0.030)
C11: at (-1.744, -0.928, 0.834); moved by (0.090, -0.015, -0.010); force (-6.576, 3.533, 0.124); work (0.323)
C12: at (-1.660, -2.143, 0.302); moved by (-0.144, -0.005, 0.030); force (7.513, -0.458, 0.737); work (0.529)
C13: at (-0.183, -2.725, 0.258); moved by (0.029, -0.132, -0.110); force (-6.512, 17.499, 6.284); work (1.595)
F14: at (-0.001, -3.766, -0.102); moved by (-0.107, 0.005, 0.091); force (3.028, -15.927, -6.096); work (0.479)
C15: at (0.722, -1.838, 0.738); moved by (-0.054, 0.032, -0.273); force (4.267, -0.155, 4.918); work (0.789)
C16: at (0.339, -0.746, 1.713); moved by (-0.099, -0.098, 0.130); force (3.998, 0.288, -2.831); work (0.396)
H17: at (0.708, -0.183, -3.328); moved by (-0.143, 0.123, 0.151); force (1.616, -1.372, 0.183); work (0.186)
H18: at (1.995, -1.376, -2.612); moved by (0.009, 0.066, 0.088); force (2.883, -2.057, -0.862); work (0.093)
H19: at (0.204, -1.305, -2.212); moved by (-0.102, -0.009, -0.080); force (1.947, 0.530, 0.553); work (0.124)
H20: at (-0.696, 1.130, -1.265); moved by (-0.266, 0.177, -0.150); force (3.717, -0.025, 0.385); work (0.525)
H21: at (0.459, 2.004, -2.227); moved by (0.019, 0.022, 0.002); force (0.337, 0.127, 0.485); work (-0.005)
H22: at (1.862, 2.769, -0.175); moved by (-0.109, 0.046, 0.093); force (1.280, -0.248, -0.667); work (0.106)
H23: at (-0.740, 1.490, 2.944); moved by (-0.175, 0.043, 0.042); force (1.946, 0.628, 2.647); work (0.101)
H24: at (-2.141, 1.096, 2.295); moved by (0.113, -0.130, -0.097); force (-7.205, 0.046, 1.343); work (0.475)
H25: at (-2.931, -0.384, 0.765); moved by (-0.086, 0.153, -0.009); force (3.380, -1.658, 0.173); work (0.273)
H26: at (-2.285, -2.786, -0.125); moved by (-0.029, -0.050, 0.113); force (-3.315, -1.792, -1.549); work (-0.005)
H27: at (1.906, -2.192, 1.039); moved by (0.121, 0.062, -0.013); force (-3.388, 0.726, -1.535); work (0.172)
H28: at (1.192, -0.121, 2.121); moved by (-0.009, -0.054, 0.039); force (-0.899, -1.241, -0.127); work (-0.035)

Sum of the work: 11.242 eV. Energy above the relaxed shape: 11.109 eV

COC[C@H](O)/C=C\CF

C1: at (1.438, -2.828, -0.427); moved by (-0.005, 0.003, 0.011); force (-0.477, -1.078, 0.605); work (-0.003)
O2: at (0.505, -1.882, -0.867); moved by (-0.017, -0.029, 0.001); force (-0.122, 0.583, 0.014); work (0.007)
C3: at (0.638, -0.649, -0.196); moved by (-0.037, -0.013, -0.024); force (-0.028, -0.070, 0.849); work (0.009)
C4: at (-0.234, 0.409, -0.852); moved by (0.001, 0.033, -0.009); force (-0.861, -2.108, -0.838); work (0.031)
O5: at (0.095, 0.493, -2.249); moved by (0.006, 0.018, -0.032); force (-0.138, 0.634, 0.858); work (0.008)
C6: at (-0.059, 1.717, -0.260); moved by (0.000, -0.018, -0.018); force (-1.396, 1.462, 2.378); work (0.035)
C7: at (-0.743, 2.212, 0.832); moved by (-0.039, -0.010, 0.013); force (2.305, 0.606, -2.373); work (0.063)
C8: at (-1.737, 1.547, 1.625); moved by (0.001, 0.045, 0.012); force (-1.321, -2.478, -0.283); work (0.058)
F9: at (-2.858, 2.329, 1.811); moved by (-0.020, -0.003, 0.012); force (-0.025, 0.360, 0.170); work (-0.001)
H10: at (1.262, -3.710, -1.041); moved by (-0.013, 0.010, -0.004); force (0.048, -0.065, 0.229); work (0.001)
H11: at (2.465, -2.543, -0.550); moved by (-0.007, -0.056, 0.031); force (0.575, 0.583, -0.292); work (0.023)
H12: at (1.328, -3.093, 0.654); moved by (0.033, -0.020, 0.037); force (-0.245, 0.222, -0.693); work (0.019)
H13: at (1.654, -0.309, -0.236); moved by (-0.061, -0.017, -0.005); force (0.905, 0.189, -0.211); work (0.029)
H14: at (0.424, -0.766, 0.890); moved by (0.020, -0.012, 0.006); force (-0.286, 0.091, -0.518); work (0.005)
H15: at (-1.275, 0.043, -0.741); moved by (-0.007, 0.012, -0.013); force (0.253, 0.279, -0.139); work (-0.002)
H16: at (0.172, -0.407, -2.538); moved by (-0.003, 0.021, -0.001); force (0.060, -0.657, -0.310); work (0.007)
H17: at (0.681, 2.305, -0.750); moved by (-0.013, -0.037, -0.019); force (0.410, 0.549, -0.097); work (0.012)
H18: at (-0.502, 3.213, 1.168); moved by (-0.033, -0.006, -0.001); force (0.123, 0.081, -0.088); work (0.002)
H19: at (-2.086, 0.614, 1.108); moved by (0.000, 0.019, -0.013); force (0.250, 0.651, 0.487); work (-0.003)
H20: at (-1.352, 1.242, 2.594); moved by (0.012, -0.004, -0.011); force (-0.029, 0.165, 0.253); work (0.002)

Sum of the work: 0.304 eV. Energy above the relaxed shape: 0.301 eV

CS(=O)(=O)c1ncccc1OC(F)(F)F

C1: at (0.014, 2.867, 1.255); moved by (0.015, -0.018, 0.015); force (-0.216, 0.954, -1.066); work (0.018)
S2: at (0.996, 1.607, 0.536); moved by (0.019, -0.003, 0.016); force (-0.727, 1.528, -2.427); work (0.029)
O3: at (1.666, 2.159, -0.626); moved by (0.007, 0.015, -0.007); force (-0.433, -0.504, 1.038); work (0.009)
O4: at (1.709, 0.956, 1.552); moved by (-0.002, 0.000, -0.009); force (1.206, -0.959, 1.402); work (0.008)
C5: at (-0.226, 0.466, -0.069); moved by (0.026, 0.014, 0.015); force (-1.855, -0.722, -0.783); work (0.035)
N6: at (-1.557, 0.841, -0.011); moved by (-0.035, 0.021, -0.009); force (2.037, -0.598, 0.412); work (0.044)
C7: at (-2.449, -0.048, -0.435); moved by (-0.003, -0.018, 0.026); force (0.769, 0.122, -0.732); work (0.012)
C8: at (-2.098, -1.256, -1.046); moved by (0.032, 0.000, -0.018); force (-0.841, -0.404, 0.303); work (0.016)
C9: at (-0.787, -1.663, -1.121); moved by (0.009, -0.030, 0.004); force (0.304, 1.776, 0.665); work (0.024)
C10: at (0.172, -0.762, -0.635); moved by (0.012, 0.000, -0.005); force (-0.701, 0.579, 0.273); work (0.005)
O11: at (1.527, -1.016, -0.748); moved by (0.012, -0.008, -0.024); force (-0.404, 0.953, -0.356); work (0.002)
C12: at (1.983, -2.030, -0.053); moved by (-0.013, 0.043, -0.020); force (1.003, -2.817, 0.708); work (0.074)
F13: at (3.300, -2.008, -0.034); moved by (-0.005, -0.016, 0.002); force (0.036, 0.655, 0.155); work (0.005)
F14: at (1.684, -3.243, -0.606); moved by (0.039, -0.012, 0.002); force (-0.406, 0.477, -0.268); work (0.011)
F15: at (1.515, -2.124, 1.189); moved by (-0.037, -0.016, -0.025); force (0.024, 0.591, -0.062); work (0.004)
H16: at (0.736, 3.600, 1.611); moved by (0.000, 0.007, -0.006); force (0.053, -0.088, 0.152); work (0.001)
H17: at (-0.614, 3.351, 0.480); moved by (0.013, 0.011, -0.001); force (0.410, -0.450, 0.442); work (0.000)
H18: at (-0.598, 2.481, 2.039); moved by (-0.003, 0.006, -0.011); force (-0.247, -0.269, 0.516); work (0.003)
H19: at (-3.468, 0.275, -0.383); moved by (0.005, -0.019, -0.010); force (-0.454, -0.021, 0.069); work (0.001)
H20: at (-2.881, -1.911, -1.419); moved by (0.031, -0.008, -0.025); force (0.096, 0.143, 0.085); work (0.000)
H21: at (-0.504, -2.591, -1.520); moved by (-0.003, -0.021, 0.050); force (0.348, -0.947, -0.523); work (0.004)

Sum of the work: 0.305 eV. Energy above the relaxed shape: 0.309 eV

CS[C@H](O)/C=C\C(=O)CN

C1: at (1.107, 3.078, -0.840); moved by (0.000, 0.000, 0.000); force (-0.004, -0.034, 0.013); work (0.000)
S2: at (-0.284, 2.072, -1.394); moved by (0.000, 0.000, 0.000); force (0.002, -0.002, 0.002); work (0.000)
C3: at (-0.897, 1.478, 0.214); moved by (0.000, 0.000, 0.000); force (0.024, 0.025, 0.016); work (0.000)
O4: at (-1.315, 2.537, 1.052); moved by (0.000, 0.000, 0.000); force (-0.010, 0.000, -0.028); work (0.000)
C5: at (0.161, 0.746, 0.971); moved by (0.000, 0.000, 0.000); force (0.016, -0.021, 0.006); work (0.000)
C6: at (0.469, -0.555, 0.877); moved by (0.000, 0.000, 0.000); force (-0.017, 0.037, -0.022); work (0.000)
C7: at (-0.214, -1.535, 0.003); moved by (0.000, 0.000, 0.000); force (0.004, 0.034, -0.018); work (0.000)
O8: at (-1.094, -1.237, -0.781); moved by (0.000, 0.000, 0.000); force (0.036, 0.007, 0.050); work (0.000)
C9: at (0.265, -2.973, 0.142); moved by (0.000, 0.000, 0.000); force (-0.921, -0.473, -0.018); work (0.000)
N10: at (-0.496, -3.948, -0.658); moved by (-0.078, -0.002, 0.020); force (5.776, 0.875, -1.885); work (0.245)
H11: at (1.414, 3.678, -1.692); moved by (0.000, 0.000, 0.000); force (0.008, 0.017, -0.020); work (0.000)
H12: at (0.798, 3.735, -0.032); moved by (0.000, 0.000, 0.000); force (-0.001, 0.009, 0.005); work (0.000)
H13: at (1.942, 2.456, -0.525); moved by (0.000, 0.000, 0.000); force (-0.005, 0.004, 0.000); work (0.000)
H14: at (-1.715, 0.815, -0.057); moved by (0.000, 0.000, 0.000); force (-0.017, -0.008, -0.002); work (0.000)
H15: at (-1.938, 3.068, 0.548); moved by (0.000, 0.000, 0.000); force (0.008, -0.014, 0.018); work (0.000)
H16: at (0.720, 1.368, 1.661); moved by (0.000, 0.000, 0.000); force (-0.006, -0.005, -0.007); work (0.000)
H17: at (1.270, -0.941, 1.495); moved by (0.000, 0.000, 0.000); force (0.008, -0.001, 0.013); work (0.000)
H18: at (1.334, -2.983, -0.085); moved by (0.000, 0.000, 0.000); force (-0.111, -0.213, -0.179); work (0.000)
H19: at (0.185, -3.255, 1.194); moved by (0.000, 0.000, 0.000); force (0.048, 0.067, 0.053); work (0.000)
H20: at (-0.395, -3.643, -1.643); moved by (0.000, 0.000, 0.000); force (-0.468, -0.481, 0.919); work (0.000)
H21: at (-1.398, -3.964, -0.432); moved by (0.000, 0.000, 0.000); force (-4.371, 0.179, 1.086); work (0.000)

Sum of the work: 0.245 eV. Energy above the relaxed shape: 0.229 eV